# Calculated enthalpies of isomers (gas phase, 298.15 K)

## C13H22N4O2S (±1.3 kJ/mol)

{"isomer": "O=C(O[C@@H]1NC[C@@H]2NCC[C@@H]21)[C@H]1C[C@@H]2SCNC[C@@H]2N1", "relative_enthalpy_kj_per_mol": 0.0}
{"isomer": "O=C(O[C@@H]1NC[C@@H]2NCC[C@H]21)[C@@H]1C[C@H]2SCNC[C@@H]2N1", "relative_enthalpy_kj_per_mol": 35.4}
{"isomer": "O=C(O[C@@H]1NC[C@@H]2NCC[C@H]21)[C@@H]1C[C@@H]2SCNC[C@@H]2N1", "relative_enthalpy_kj_per_mol": 37.8}
{"isomer": "O=C(O[C@@H]1NC[C@@H]2NCC[C@H]21)[C@@H]1C[C@H]2SCNC[C@H]2N1", "relative_enthalpy_kj_per_mol": 49.2}

## C5H8BF2NO5 (±1 kJ/mol)

{"isomer": "O=C(O)[C@@H]1CN[C@H](B(O)OC(F)F)O1", "relative_enthalpy_kj_per_mol": 0.0}
{"isomer": "O=C(O)[C@@H]1CN[C@@H](B(O)OC(F)F)O1", "relative_enthalpy_kj_per_mol": 21.8}

## C9H14O3 (±2 kJ/mol)

{"isomer": "C=CC[C@@H]1COC(=O)[C@H]1CCO", "relative_enthalpy_kj_per_mol": 0.0}
{"isomer": "C=C[C@@H](CC(=O)O)C[C@@H](O)C=C", "relative_enthalpy_kj_per_mol": 26.5}
{"isomer": "C=C[C@@H](C[C@H](C=C)C(=O)O)OC", "relative_enthalpy_kj_per_mol": 71.2}
{"isomer": "C=C[C@@H](O)C[C@H](C=C)C(=O)OC", "relative_enthalpy_kj_per_mol": 72.2}
{"isomer": "C=C[C@@H](OC(=O)CCC)[C@@H]1CO1", "relative_enthalpy_kj_per_mol": 112.6}

## C8H9NO3 (±0.9 kJ/mol)

{"isomer": "O=C(Cc1ccco1)/N=C/CO", "relative_enthalpy_kj_per_mol": 0.0}
{"isomer": "O=C(Cc1ccco1)/N=C\\CO", "relative_enthalpy_kj_per_mol": 10.5}

## C8H14OS (±0.8 kJ/mol)

{"isomer": "C=C[C@@H](O/C=C\\CC)SC", "relative_enthalpy_kj_per_mol": 0.0}
{"isomer": "C=C[C@@H](O/C=C/CC)SC", "relative_enthalpy_kj_per_mol": 0.2}

## C5H8N2 (±0.7 kJ/mol)

{"isomer": "C#C[C@@H]1N[C@H]1CN", "relative_enthalpy_kj_per_mol": 0.0}
{"isomer": "C#C[C@@H]1N[C@@H]1CN", "relative_enthalpy_kj_per_mol": 4.8}

## C8H14O (±0.8 kJ/mol)

{"isomer": "CC(C)C/C=C/[C@@H]1CO1", "relative_enthalpy_kj_per_mol": 0.0}
{"isomer": "CC(C)C/C=C\\[C@@H]1CO1", "relative_enthalpy_kj_per_mol": 2.4}

## C7H11NO4 (±2 kJ/mol)

{"isomer": "CC(=O)N[C@@H]1C[C@H](CO)OC1=O", "relative_enthalpy_kj_per_mol": 0.0}
{"isomer": "CO[C@@H]1C[C@@H](NC(C)=O)C(=O)O1", "relative_enthalpy_kj_per_mol": 18.9}
{"isomer": "CC(=O)O[C@@H]1C[C@@H](CN)OC1=O", "relative_enthalpy_kj_per_mol": 20.0}
{"isomer": "COC(=O)[C@@H]1C[C@@H](CN)C(=O)O1", "relative_enthalpy_kj_per_mol": 34.9}
{"isomer": "CC(C)[C@@H]1C[C@@H]([N+](=O)[O-])OC1=O", "relative_enthalpy_kj_per_mol": 277.2}